Conformers, calculated (isolated molecules, atoms numbered as in the SMILES, hydrogens last, ±0.4 kJ/mol)

**CCOc1sncc1C(=O)N[C@H]1CS[C@H](Cl)[C@@H]1OC(F)(F)F**

conformer: shape, ΔE (kJ/mol)
- 1: C1-C2-O3-C4 178°; C2-O3-C4-S5 2°; C7-C8-C9-O10 -5°; C8-C9-N11-C12 170°; C9-N11-C12-C13 66°, 0.00
- 2: C1-C2-O3-C4 -77°; C2-O3-C4-S5 -23°; C7-C8-C9-O10 9°; C8-C9-N11-C12 -169°; C9-N11-C12-C13 -64°, 2.05
- 3: C1-C2-O3-C4 -82°; C2-O3-C4-S5 -9°; C7-C8-C9-O10 -4°; C8-C9-N11-C12 171°; C9-N11-C12-C13 66°, 4.17
- 4: C1-C2-O3-C4 80°; C2-O3-C4-S5 16°; C7-C8-C9-O10 -3°; C8-C9-N11-C12 177°; C9-N11-C12-C13 171°, 9.49
- 5: C1-C2-O3-C4 -81°; C2-O3-C4-S5 -10°; C7-C8-C9-O10 -1°; C8-C9-N11-C12 179°; C9-N11-C12-C13 169°, 10.22

**COC(=O)CC(=O)c1ccc(F)cc1**

- 1: C1-O2-C3-O4 1°; O2-C3-C5-C6 50°; C3-C5-C6-O7 -120°; C5-C6-C8-C9 -173°, 0.00
- 2: C1-O2-C3-O4 -4°; O2-C3-C5-C6 -84°; C3-C5-C6-O7 2°; C5-C6-C8-C9 0°, 1.96
- 3: C1-O2-C3-O4 2°; O2-C3-C5-C6 -165°; C3-C5-C6-O7 -112°; C5-C6-C8-C9 -175°, 3.48
- 4: C1-O2-C3-O4 -1°; O2-C3-C5-C6 -169°; C3-C5-C6-O7 104°; C5-C6-C8-C9 2°, 3.97
- 5: C1-O2-C3-O4 0°; O2-C3-C5-C6 151°; C3-C5-C6-O7 -98°; C5-C6-C8-C9 -10°, 4.19

**O=C(Nc1cccc2cncnc12)[C@H]1C[C@H]2NCCCC[C@H]2N1**

- 1: O1-C2-N3-C4 -8°; C2-N3-C4-C5 13°; O1-C2-C14-C15 50°; hydrogen bond N3-H···N23 2.10 Å, 0.00
- 2: O1-C2-N3-C4 5°; C2-N3-C4-C5 -2°; O1-C2-C14-C15 -100°; hydrogen bond N17-H···O1 2.27 Å; hydrogen bond N23-H···O1 2.24 Å, 13.89
- 3: O1-C2-N3-C4 2°; C2-N3-C4-C5 0°; O1-C2-C14-C15 -131°, 15.99
- 4: O1-C2-N3-C4 -1°; C2-N3-C4-C5 2°; O1-C2-C14-C15 33°, 19.65

**O=C(Nc1cccc2cncnc12)[C@H]1C[C@@H]2NCCCC[C@H]2N1**

- 1: O1-C2-N3-C4 -3°; C2-N3-C4-C5 6°; O1-C2-C14-C15 68°; hydrogen bond N3-H···N23 2.07 Å, 0.00
- 2: O1-C2-N3-C4 4°; C2-N3-C4-C5 -2°; O1-C2-C14-C15 -98°; hydrogen bond N23-H···O1 2.15 Å, 12.10
- 3: O1-C2-N3-C4 5°; C2-N3-C4-C5 -6°; O1-C2-C14-C15 -102°; hydrogen bond N23-H···O1 2.14 Å, 12.25
- 4: O1-C2-N3-C4 2°; C2-N3-C4-C5 1°; O1-C2-C14-C15 -98°; hydrogen bond N23-H···O1 2.16 Å, 13.38
- 5: O1-C2-N3-C4 2°; C2-N3-C4-C5 -3°; O1-C2-C14-C15 18°, 20.76